**Calculated conformers (gas phase, atoms numbered as in the SMILES, hydrogens last, machine-learned potential, ±0.4 kJ/mol)**

NC[C@H]1CCC[C@H](CO)C1

conformer	shape	ΔE (kJ/mol)
1	H11-N1-C2-C3 -69°; N1-C2-C3-C4 173°; C6-C7-C8-O9 172°; C7-C8-O9-H25 57°; C2 on C3 axial; C8 on C7 equatorial	0.0
2	H11-N1-C2-C3 177°; N1-C2-C3-C4 175°; C6-C7-C8-O9 63°; C7-C8-O9-H25 -67°; C2 on C3 axial; C8 on C7 equatorial	0.3
3	H11-N1-C2-C3 -176°; N1-C2-C3-C4 62°; C6-C7-C8-O9 177°; C7-C8-O9-H25 -66°; C2 on C3 axial; C8 on C7 equatorial	0.9
4	H11-N1-C2-C3 -176°; N1-C2-C3-C4 62°; C6-C7-C8-O9 62°; C7-C8-O9-H25 -178°; C2 on C3 axial; C8 on C7 equatorial	0.9
5	H11-N1-C2-C3 -72°; N1-C2-C3-C4 62°; C6-C7-C8-O9 -61°; C7-C8-O9-H25 -69°; C2 on C3 axial; C8 on C7 equatorial	4.1

NC[C@H]1CCC[C@@H](CO)C1

conformer	shape	ΔE (kJ/mol)
1	H11-N1-C2-C3 -57°; N1-C2-C3-C4 175°; C6-C7-C8-O9 -176°; C7-C8-O9-H25 180°; C2 on C3 equatorial; C8 on C7 equatorial	0.0
2	H11-N1-C2-C3 173°; N1-C2-C3-C4 174°; C6-C7-C8-O9 -60°; C7-C8-O9-H25 -65°; C2 on C3 equatorial; C8 on C7 equatorial	0.7
3	H11-N1-C2-C3 171°; N1-C2-C3-C4 62°; C6-C7-C8-O9 -175°; C7-C8-O9-H25 -180°; C2 on C3 equatorial; C8 on C7 equatorial	0.9
4	H11-N1-C2-C3 -174°; N1-C2-C3-C4 172°; C6-C7-C8-O9 -176°; C7-C8-O9-H25 180°; C2 on C3 equatorial; C8 on C7 equatorial	1.0
5	H11-N1-C2-C3 73°; N1-C2-C3-C4 174°; C6-C7-C8-O9 -63°; C7-C8-O9-H25 66°; C2 on C3 equatorial; C8 on C7 equatorial	1.1

C[C@H](CO)OC(=O)C[S@@](C)=O

conformer	shape	ΔE (kJ/mol)
1	C1-C2-C3-O4 177°; C2-C3-O4-H18 71°; C1-C2-O5-C6 -115°; C2-O5-C6-O7 12°; O5-C6-C8-S9 87°; hydrogen bond O4-H···O11 1.93 Å	0.0
2	C1-C2-C3-O4 157°; C2-C3-O4-H18 37°; C1-C2-O5-C6 -158°; C2-O5-C6-O7 -12°; O5-C6-C8-S9 -94°; hydrogen bond O4-H···O7 1.91 Å	9.4
3	C1-C2-C3-O4 -56°; C2-C3-O4-H18 -59°; C1-C2-O5-C6 -147°; C2-O5-C6-O7 -6°; O5-C6-C8-S9 -96°	12.3
4	C1-C2-C3-O4 -31°; C2-C3-O4-H18 -61°; C1-C2-O5-C6 77°; C2-O5-C6-O7 -3°; O5-C6-C8-S9 -97°; hydrogen bond O4-H···O7 1.92 Å	12.9

C=CCC(CCCO)(OC)OC

conformer	shape	ΔE (kJ/mol)
1	C1-C2-C3-C4 18°; C2-C3-C4-C5 61°; C3-C4-C5-C6 59°; C4-C5-C6-C7 173°; C5-C6-C7-O8 59°	0.0
2	C1-C2-C3-C4 -126°; C2-C3-C4-C5 67°; C3-C4-C5-C6 -153°; C4-C5-C6-C7 -179°; C5-C6-C7-O8 178°	4.4
3	C1-C2-C3-C4 -139°; C2-C3-C4-C5 74°; C3-C4-C5-C6 -63°; C4-C5-C6-C7 -168°; C5-C6-C7-O8 -64°	4.6
4	C1-C2-C3-C4 -123°; C2-C3-C4-C5 64°; C3-C4-C5-C6 178°; C4-C5-C6-C7 -173°; C5-C6-C7-O8 65°	5.2
5	C1-C2-C3-C4 137°; C2-C3-C4-C5 -77°; C3-C4-C5-C6 55°; C4-C5-C6-C7 66°; C5-C6-C7-O8 169°	7.1